Relaxed molecules: calculated positions (Å); atoms in the order of the SMILES, hydrogens last

N#CC/C(CF)=N\O

13
N#CC/C(CF)=N\O
N 0.483 2.806 -0.995
C 0.683 1.675 -0.865
C 0.888 0.238 -0.681
C -0.165 -0.332 0.233
C -1.581 -0.357 -0.237
F -1.645 -1.055 -1.436
N 0.046 -0.804 1.401
O 1.381 -0.701 1.783
H 1.880 0.061 -0.278
H 0.809 -0.247 -1.654
H -1.945 0.653 -0.431
H -2.210 -0.853 0.497
H 1.374 -1.085 2.663

Double bond: C4=N7
Triple bond: N1#C2

C4=N7 E: C5 and O8 on opposite sides

C=CC[C@H](/C=C/CF)OC=C

24
C=CC[C@H](/C=C/CF)OC=C
C 3.193 1.100 -0.216
C 2.325 0.724 0.723
C 1.661 -0.618 0.759
C 0.135 -0.535 0.713
C -0.352 0.153 -0.526
C -0.877 -0.489 -1.569
C -1.260 0.194 -2.833
F -2.598 -0.062 -3.121
O -0.250 0.182 1.884
C -1.548 0.100 2.271
C -2.548 -0.557 1.685
H 3.471 0.435 -1.023
H 3.652 2.078 -0.197
H 2.064 1.410 1.519
H 1.998 -1.224 -0.082
H 1.928 -1.139 1.681
H -0.276 -1.549 0.760
H -0.208 1.227 -0.561
H -1.032 -1.562 -1.532
H -0.681 -0.174 -3.680
H -1.135 1.272 -2.751
H -1.695 0.662 3.182
H -3.519 -0.521 2.152
H -2.448 -1.105 0.762

Double bonds: C1=C2, C5=C6, C10=C11

C4 [C@H]: H17, C5, O9 anticlockwise seen from C3
C5=C6 E: C4 and C7 on opposite sides

Nc1ccc(C[C@H](C(=O)O)c2ccco2)cc1

30
Nc1ccc(C[C@H](C(=O)O)c2ccco2)cc1
N -3.487 -1.434 3.608
C -2.476 -1.212 2.670
C -2.668 -1.537 1.325
C -1.638 -1.378 0.407
C -0.390 -0.896 0.798
C 0.715 -0.689 -0.200
C 0.753 0.751 -0.746
C -0.495 1.039 -1.550
O -0.965 0.302 -2.377
O -1.024 2.240 -1.258
C 1.941 0.974 -1.620
C 2.165 0.858 -2.953
C 3.556 1.141 -3.150
C 4.065 1.402 -1.923
O 3.094 1.305 -0.973
C -0.207 -0.576 2.142
C -1.228 -0.731 3.069
H -4.417 -1.410 3.223
H -3.421 -0.853 4.428
H -3.625 -1.924 1.001
H -1.807 -1.632 -0.631
H 1.683 -0.890 0.261
H 0.601 -1.365 -1.047
H 0.796 1.458 0.083
H -1.793 2.345 -1.833
H 1.431 0.594 -3.694
H 4.098 1.148 -4.079
H 5.043 1.667 -1.568
H 0.756 -0.205 2.476
H -1.057 -0.489 4.110

Double bond: C8=O9
Aromatic bonds: C2:C3, C2:C17, C3:C4, C4:C5, C5:C16, C11:C12, C11:O15, C12:C13, C13:C14, C14:O15, C16:C17

C7 [C@H]: H24, C8, C11 anticlockwise seen from C6

[SiH3]C#CCCCl

13
[SiH3]C#CCCCl
Si 2.285 -1.557 1.195
C 0.752 -0.835 0.536
C -0.282 -0.369 0.099
C -1.496 0.235 -0.442
C -1.200 1.628 -0.980
Cl -2.688 2.366 -1.627
H 2.605 -2.789 0.455
H 2.105 -1.873 2.621
H 3.385 -0.592 1.040
H -1.898 -0.387 -1.242
H -2.257 0.299 0.334
H -0.830 2.281 -0.197
H -0.479 1.591 -1.791

Triple bond: C2#C3

N/C=N\C(=O)CO

13
N/C=N\C(=O)CO
N -0.279 1.239 1.953
C 0.385 0.092 1.803
N 0.547 -0.610 0.719
C -0.019 -0.150 -0.449
O -0.684 0.875 -0.600
C 0.238 -1.042 -1.636
O -0.356 -0.538 -2.800
H -0.726 1.638 1.139
H -0.327 1.677 2.852
H 0.843 -0.291 2.709
H 1.320 -1.135 -1.757
H -0.147 -2.037 -1.398
H -0.793 0.280 -2.531

Double bonds: C2=N3, C4=O5

C2=N3 Z: N1 and C4 on the same side

COCOCOCc1ccc([N+](=O)[O-])cc1

29
COCOCOCc1ccc([N+](=O)[O-])cc1
C -3.208 1.199 3.486
O -2.526 2.186 2.730
C -2.570 1.937 1.363
O -1.846 0.783 0.996
C -0.456 0.949 1.120
O 0.074 1.774 0.118
C -0.045 1.216 -1.183
C 0.844 0.015 -1.379
C 2.197 0.090 -1.040
C 3.032 -1.001 -1.219
C 2.491 -2.168 -1.739
N 3.367 -3.332 -1.928
O 2.866 -4.351 -2.383
O 4.543 -3.211 -1.619
C 1.154 -2.278 -2.082
C 0.332 -1.173 -1.892
H -2.746 0.220 3.367
H -4.257 1.139 3.180
H -3.153 1.505 4.526
H -3.592 1.748 1.029
H -2.154 2.819 0.878
H -0.203 1.431 2.063
H -0.036 -0.056 1.069
H 0.247 2.014 -1.864
H -1.083 0.949 -1.390
H 2.589 1.009 -0.626
H 4.080 -0.966 -0.967
H 0.777 -3.210 -2.475
H -0.718 -1.240 -2.139

Double bond: N12=O13
Aromatic bonds: C8:C9, C8:C16, C9:C10, C10:C11, C11:C15, C15:C16

O=C(O)[C@H]1CC[C@@H]1F

15
O=C(O)[C@H]1CC[C@@H]1F
O -1.844 -1.285 -0.686
C -0.841 -1.475 -0.047
O -0.510 -2.682 0.448
C 0.169 -0.417 0.265
C 0.793 0.338 -0.941
C 0.709 1.641 -0.111
C -0.371 0.946 0.712
F -0.380 1.181 2.067
H -1.216 -3.286 0.184
H 0.932 -0.773 0.951
H 0.103 0.346 -1.780
H 1.773 0.007 -1.266
H 1.604 1.777 0.493
H 0.453 2.568 -0.614
H -1.375 1.114 0.324

Double bond: O1=C2

C=C(Br)CO/C=C/NC(C)=O

21
C=C(Br)CO/C=C/NC(C)=O
C -0.086 1.752 4.082
C 0.766 1.775 3.068
Br 2.398 2.728 3.174
C 0.605 1.099 1.745
O -0.625 0.409 1.736
C -0.907 -0.263 0.588
C -0.146 -0.326 -0.506
N -0.534 -1.054 -1.638
C 0.240 -1.095 -2.764
C -0.338 -1.881 -3.913
O 1.310 -0.522 -2.837
H 0.119 2.273 5.003
H -1.006 1.196 3.979
H 1.435 0.404 1.582
H 0.630 1.844 0.943
H -1.862 -0.766 0.660
H 0.811 0.158 -0.621
H -1.410 -1.544 -1.635
H 0.449 -2.494 -4.344
H -1.175 -2.511 -3.623
H -0.672 -1.179 -4.677

Double bonds: C1=C2, C6=C7, C9=O11

C6=C7 E: O5 and N8 on opposite sides